Bonds broken and formed, calculated (gas phase, 298.15 K, bond dissociation enthalpies in kcal/mol, machine-learned potential, ±0.6 kcal/mol)

Cc1ccc(C=CC(=O)CCCl)cc1 + [H][H] -> Cl + CCC(=O)C=Cc1ccc(C)cc1: ΔH -15.8 kcal/mol
  broken: Cl-C in Cc1ccc(C=CC(=O)CCCl)cc1 84.6, H-H in [H][H] 104.1
  formed: Cl-H in Cl 103.0, C-H in CCC(=O)C=Cc1ccc(C)cc1 101.5

CC(C)(C)c1ccncc1C(C)(C)C + CCl -> C + CC(C)(C)c1ccncc1C(C)(C)CCl: ΔH -4.8 kcal/mol
  broken: H-C in CC(C)(C)c1ccncc1C(C)(C)C 97.5, C-Cl in CCl 83.6
  formed: H-C in C 104.7, C-Cl in CC(C)(C)c1ccncc1C(C)(C)CCl 81.2